Calculated electron affinities of radicals (gas phase, 298.15 K, ±0.02 eV):

radical	anion	electron affinity (eV)
[NH]c1ccc2c(Cc3ccccc3)c[nH]c2c1	[NH-]c1ccc2c(Cc3ccccc3)c[nH]c2c1	1.501
N#C[C](O)Cl	N#C[C-](O)Cl	1.804
COC(=O)[CH]NC(=O)CS(C)=O	COC(=O)[CH-]NC(=O)CS(C)=O	1.885
[CH2]C(=O)c1cscc1-c1ccccc1	[CH2-]C(=O)c1cscc1-c1ccccc1	2.095
Nc1ccc2c(c1)[N]C=C2Cc1ccccc1	Nc1ccc2c(Cc3ccccc3)c[n-]c2c1	2.216
[CH2]S(=O)CC(=O)NCC(=O)OC	[CH2-]S(=O)CC(=O)NCC(=O)OC	2.257
NC(=O)[CH]C=CC(N)=O	NC(=O)C=C[CH-]C(N)=O	2.274
CSN=CC=C[O]	CSN=CC=C[O-]	2.399
COC(=O)CNC(=O)[CH]S(C)=O	COC(=O)CNC(=O)[CH-]S(C)=O	2.533
CP(C)[N]c1nnn[nH]1	CP(C)[N-]c1nnn[nH]1	2.561
C=CC1=N[N]C(OC)=C1	C=Cc1cc(OC)[n-]n1	2.599
[CH2]C(=O)Oc1coc(C(=O)O)n1	[CH2-]C(=O)Oc1coc(C(=O)O)n1	2.706
CS(=O)(=O)[CH]N=CCC(=O)O	CS(=O)(=O)[CH-]N=CCC(=O)O	2.765
[CH2]S(=O)(=O)CN=CCC(=O)O	[CH2-]S(=O)(=O)CN=CCC(=O)O	2.901
CS(=O)(=O)CN=C[CH]C(=O)O	CS(=O)(=O)CN=C[CH-]C(=O)O	3.227
CP(C)NC1=NN=N[N]1	CP(C)Nc1nnn[n-]1	3.407
[NH]C(=O)C=CCC(N)=O	[NH-]C(=O)C=CCC(N)=O	3.466
[NH]C(=O)CC=CC(N)=O	[NH-]C(=O)CC=CC(N)=O	3.468
COC(=O)C[N]C(=O)CS(C)=O	COC(=O)C[N-]C(=O)CS(C)=O	3.521
CS(=O)(=O)CN=CCC([O])=O	CS(=O)(=O)CN=CCC(=O)[O-]	4.018
CC(=O)Oc1coc(C([O])=O)n1	CC(=O)Oc1coc(C(=O)[O-])n1	4.041